**Calculated conformers (isolated molecules, atoms numbered as in the SMILES, hydrogens last, ±0.1 kcal/mol)**

OB(O)c1cccc(-c2ccc(Cl)cc2)c1

conformer: shape | relative energy (kcal/mol)
1: H17-O1-B2-O3 -180°; O1-B2-O3-H18 0°; O1-B2-C4-C5 -1°; C7-C8-C9-C10 143° | 0.00
2: H17-O1-B2-O3 0°; O1-B2-O3-H18 179°; O1-B2-C4-C5 0°; C7-C8-C9-C10 141° | 0.13
3: H17-O1-B2-O3 1°; O1-B2-O3-H18 1°; O1-B2-C4-C5 2°; C7-C8-C9-C10 143° | 1.91

NC(=O)[C@@H]1CCCC[C@H]1C1CC1

1: H13-N1-C2-O3 171°; N1-C2-C4-C5 -117°; C8-C9-C10-C11 -81°; C2 on C4 equatorial; C10 on C9 equatorial | 0.00
2: H13-N1-C2-O3 -8°; N1-C2-C4-C5 54°; C8-C9-C10-C11 -77°; C2 on C4 equatorial; C10 on C9 equatorial | 2.10
3: H13-N1-C2-O3 7°; N1-C2-C4-C5 70°; C8-C9-C10-C11 -26°; C2 on C4 equatorial; C10 on C9 equatorial | 3.62
4: H13-N1-C2-O3 -9°; N1-C2-C4-C5 -95°; C8-C9-C10-C11 70°; C2 on C4 equatorial; C10 on C9 equatorial | 3.67

C=NCCC(=O)O

1: C1-N2-C3-C4 -117°; N2-C3-C4-C5 71°; C3-C4-C5-O6 21°; C4-C5-O7-H14 -178° | 0.00
2: C1-N2-C3-C4 131°; N2-C3-C4-C5 64°; C3-C4-C5-O6 141°; C4-C5-O7-H14 3°; hydrogen bond O7-H···N2 1.84 Å | 0.74
3: C1-N2-C3-C4 -126°; N2-C3-C4-C5 -176°; C3-C4-C5-O6 4°; C4-C5-O7-H14 -179° | 0.78

CO[C@@H](C(F)F)[P@@](C)c1nc(C(N)=O)cc([Si](C)(C)C)n1

1: C1-O2-C3-C4 95°; O2-C3-C4-F5 60°; O2-C3-P7-C8 -41°; C3-P7-C9-N10 45°; N10-C11-C12-N13 1° | 0.00
2: C1-O2-C3-C4 157°; O2-C3-C4-F5 -57°; O2-C3-P7-C8 -26°; C3-P7-C9-N10 -132°; N10-C11-C12-N13 0° | 0.02
3: C1-O2-C3-C4 92°; O2-C3-C4-F5 75°; O2-C3-P7-C8 -40°; C3-P7-C9-N10 -131°; N10-C11-C12-N13 0° | 0.08
4: C1-O2-C3-C4 92°; O2-C3-C4-F5 -168°; O2-C3-P7-C8 -41°; C3-P7-C9-N10 47°; N10-C11-C12-N13 2° | 0.53
5: C1-O2-C3-C4 98°; O2-C3-C4-F5 -65°; O2-C3-P7-C8 -48°; C3-P7-C9-N10 49°; N10-C11-C12-N13 2° | 0.73

CO[C@@H](C(F)F)[P@](C)c1nc(C(N)=O)cc([Si](C)(C)C)n1

1: C1-O2-C3-C4 153°; O2-C3-C4-F5 172°; O2-C3-P7-C8 -84°; C3-P7-C9-N10 131°; N10-C11-C12-N13 0° | 0.00
2: C1-O2-C3-C4 97°; O2-C3-C4-F5 -178°; O2-C3-P7-C8 59°; C3-P7-C9-N10 116°; N10-C11-C12-N13 0° | 0.14
3: C1-O2-C3-C4 152°; O2-C3-C4-F5 173°; O2-C3-P7-C8 -84°; C3-P7-C9-N10 -57°; N10-C11-C12-N13 -1° | 0.34
4: C1-O2-C3-C4 98°; O2-C3-C4-F5 174°; O2-C3-P7-C8 156°; C3-P7-C9-N10 -125°; N10-C11-C12-N13 0° | 1.39
5: C1-O2-C3-C4 96°; O2-C3-C4-F5 -171°; O2-C3-P7-C8 62°; C3-P7-C9-N10 -43°; N10-C11-C12-N13 9° | 1.62

CC(=O)N[C@@H]1CCC=C[C@H]1c1ccc(C)cc1

1: C1-C2-N4-C5 -176°; C2-N4-C5-C6 -163°; C9-C10-C11-C12 -157° | 0.00
2: C1-C2-N4-C5 -170°; C2-N4-C5-C6 -80°; C9-C10-C11-C12 56° | 0.51
3: C1-C2-N4-C5 175°; C2-N4-C5-C6 -79°; C9-C10-C11-C12 26° | 0.64
4: C1-C2-N4-C5 173°; C2-N4-C5-C6 65°; C9-C10-C11-C12 46° | 0.76
5: C1-C2-N4-C5 14°; C2-N4-C5-C6 -141°; C9-C10-C11-C12 40° | 1.44